Bond strengths, calculated (gas phase, 298.15 K, from a machine-learned potential, ±0.02 eV):

CC(C)(C)c1ccc(F)[nH]1

bond,radicals formed,bond dissociation enthalpy (eV)
C-F,CC(C)(C)c1cc[c][nH]1 + [F],5.593
C-H,CC(C)(C)c1c[c]c(F)[nH]1 + [H],5.250
C-H,CC(C)(C)c1[c]cc(F)[nH]1 + [H],5.159
C-C,C[C](C)C + Fc1cc[c][nH]1,4.685
C-H,[CH2]C(C)(C)c1ccc(F)[nH]1 + [H],4.418
N-H,CC(C)(C)C1=CC=C(F)[N]1 + [H],3.577
C-C,[CH3] + C[C](C)c1ccc(F)[nH]1,3.215

CP(C)NC(=O)c1ccccn1

bond,radicals formed,bond dissociation enthalpy (eV)
C-H,CP(C)NC(=O)c1[c]cccn1 + [H],5.005
C-H,CP(C)NC(=O)c1cc[c]cn1 + [H],4.934
C-H,CP(C)NC(=O)c1c[c]ccn1 + [H],4.866
C-H,CP(C)NC(=O)c1ccc[c]n1 + [H],4.692
N-H,CP(C)[N]C(=O)c1ccccn1 + [H],4.298
C-H,[CH2]P(C)NC(=O)c1ccccn1 + [H],4.296
C-C,CP(C)N[C]=O + [c]1ccccn1,4.293
N-P,C[P]C + [NH]C(=O)c1ccccn1,4.078
C-N,CP(C)[NH] + O=[C]c1ccccn1,4.030
C-P,[CH3] + C[P]NC(=O)c1ccccn1,3.170

CC(=O)Oc1cc(O)on1

bond,radicals formed,bond dissociation enthalpy (eV)
C-H,CC(=O)Oc1[c]c(O)on1 + [H],5.328
C-O,CC(=O)Oc1c[c]on1 + [OH],5.161
C-O,CC([O])=O + Oc1c[c]no1,4.426
C-H,[CH2]C(=O)Oc1cc(O)on1 + [H],4.267
C-C,[CH3] + O=[C]Oc1cc(O)on1,4.097
O-H,CC(=O)Oc1cc([O])on1 + [H],3.358
C-O,C[C]=O + [O]c1cc(O)on1,3.345

O=[N+]([O-])C(Cl)CCl

bond,radicals formed,bond dissociation enthalpy (eV)
C-H,O=[N+]([O-])C(Cl)[CH]Cl + [H],4.277
C-H,O=[N+]([O-])[C](Cl)CCl + [H],4.086
C-C,O=[N+]([O-])[CH]Cl + [CH2]Cl,3.588
C-Cl,[CH2]C(Cl)[N+](=O)[O-] + [Cl],3.585
C-Cl,O=[N+]([O-])[CH]CCl + [Cl],3.344
C-N,O=[N+][O-] + Cl[CH]CCl,2.250

CC(=O)Oc1cc2ccc(C3CC3)cc2o1

bond,radicals formed,bond dissociation enthalpy (eV)
C-H,CC(=O)Oc1[c]c2ccc(C3CC3)cc2o1 + [H],5.247
C-H,CC(=O)Oc1cc2ccc(C3CC3)[c]c2o1 + [H],4.972
C-H,CC(=O)Oc1cc2[c]cc(C3CC3)cc2o1 + [H],4.919
C-C,CC(=O)Oc1cc2cc[c]cc2o1 + [CH]1CC1,4.887
C-H,CC(=O)Oc1cc2c[c]c(C3CC3)cc2o1 + [H],4.880
C-H,CC(=O)Oc1cc2ccc(C3[CH]C3)cc2o1 + [H],4.720
C-O,CC([O])=O + [c]1cc2ccc(C3CC3)cc2o1,4.626
C-H,[CH2]C(=O)Oc1cc2ccc(C3CC3)cc2o1 + [H],4.246
C-H,CC(=O)Oc1cc2ccc([C]3CC3)cc2o1 + [H],4.193
C-C,[CH3] + O=[C]Oc1cc2ccc(C3CC3)cc2o1,4.171
C-O,C[C]=O + [O]c1cc2ccc(C3CC3)cc2o1,2.340

C[Si](C)(C)N(Cc1ccccc1)C(=O)O

bond,radicals formed,bond dissociation enthalpy (eV)
N-Si,C[Si](C)C + O=C(O)[N]Cc1ccccc1,4.974
C-H,C[Si](C)(C)N(Cc1cc[c]cc1)C(=O)O + [H],4.898
C-H,C[Si](C)(C)N(Cc1c[c]ccc1)C(=O)O + [H],4.882
C-H,C[Si](C)(C)N(Cc1[c]cccc1)C(=O)O + [H],4.882
C-O,C[Si](C)(C)N([C]=O)Cc1ccccc1 + [OH],4.677
O-H,C[Si](C)(C)N(Cc1ccccc1)C([O])=O + [H],4.674
C-N,C[Si](C)(C)[N]Cc1ccccc1 + O=[C]O,4.635
C-H,[CH2][Si](C)(C)N(Cc1ccccc1)C(=O)O + [H],4.399
C-C,[CH2]N(C(=O)O)[Si](C)(C)C + [c]1ccccc1,4.218
C-Si,[CH3] + C[Si](C)N(Cc1ccccc1)C(=O)O,4.066
C-H,C[Si](C)(C)N([CH]c1ccccc1)C(=O)O + [H],3.850
C-N,C[Si](C)(C)[N]C(=O)O + [CH2]c1ccccc1,3.553